Computed conformers (isolated molecules, atoms numbered as in the SMILES, hydrogens last, ±0.1 kcal/mol)

NC[C@@H](CO)O[C@@]1(CCF)CCN1:

{"conformer": "1", "shape": "H14-N1-C2-C3 66°; N1-C2-C3-C4 -180°; C2-C3-C4-O5 -162°; C3-C4-O5-H21 -29°; C2-C3-O6-C7 135°; hydrogen bond O5-H···N13 1.89 Å", "delta_e_kcal_per_mol": 0.00}
{"conformer": "2", "shape": "H14-N1-C2-C3 -175°; N1-C2-C3-C4 178°; C2-C3-C4-O5 -60°; C3-C4-O5-H21 -171°; C2-C3-O6-C7 130°", "delta_e_kcal_per_mol": 2.80}
{"conformer": "3", "shape": "H14-N1-C2-C3 77°; N1-C2-C3-C4 60°; C2-C3-C4-O5 -68°; C3-C4-O5-H21 47°; C2-C3-O6-C7 114°; hydrogen bond O5-H···N1 1.97 Å", "delta_e_kcal_per_mol": 3.42}
{"conformer": "4", "shape": "H14-N1-C2-C3 -57°; N1-C2-C3-C4 -68°; C2-C3-C4-O5 68°; C3-C4-O5-H21 48°; C2-C3-O6-C7 117°; hydrogen bond O5-H···O6 2.25 Å", "delta_e_kcal_per_mol": 4.68}
{"conformer": "5", "shape": "H14-N1-C2-C3 71°; N1-C2-C3-C4 -56°; C2-C3-C4-O5 -163°; C3-C4-O5-H21 -22°; C2-C3-O6-C7 131°; hydrogen bond O5-H···N13 1.91 Å", "delta_e_kcal_per_mol": 4.93}

NC[C@@H](CO)O[C@]1(CCF)CCN1:

{"conformer": "1", "shape": "H14-N1-C2-C3 -51°; N1-C2-C3-C4 -62°; C2-C3-C4-O5 -166°; C3-C4-O5-H21 -21°; C2-C3-O6-C7 140°; hydrogen bond O5-H···N13 1.84 Å", "delta_e_kcal_per_mol": 0.00}
{"conformer": "2", "shape": "H14-N1-C2-C3 69°; N1-C2-C3-C4 -65°; C2-C3-C4-O5 179°; C3-C4-O5-H21 -55°; C2-C3-O6-C7 103°", "delta_e_kcal_per_mol": 0.64}
{"conformer": "3", "shape": "H14-N1-C2-C3 -167°; N1-C2-C3-C4 58°; C2-C3-C4-O5 -70°; C3-C4-O5-H21 52°; C2-C3-O6-C7 130°; hydrogen bond O5-H···N1 2.01 Å", "delta_e_kcal_per_mol": 1.44}
{"conformer": "4", "shape": "H14-N1-C2-C3 180°; N1-C2-C3-C4 -65°; C2-C3-C4-O5 62°; C3-C4-O5-H21 -39°; C2-C3-O6-C7 126°; hydrogen bond O5-H···N1 1.98 Å", "delta_e_kcal_per_mol": 1.66}
{"conformer": "5", "shape": "H14-N1-C2-C3 -63°; N1-C2-C3-C4 -179°; C2-C3-C4-O5 67°; C3-C4-O5-H21 47°; C2-C3-O6-C7 135°; hydrogen bond O5-H···O6 2.25 Å", "delta_e_kcal_per_mol": 2.43}

C=C/C=C/[C@@H](C=O)C(C)(C)C:

{"conformer": "1", "shape": "C1-C2-C3-C4 -180°; C3-C4-C5-C6 116°; C4-C5-C6-O7 -130°; C4-C5-C8-C9 60°", "delta_e_kcal_per_mol": 0.00}
{"conformer": "2", "shape": "C1-C2-C3-C4 179°; C3-C4-C5-C6 -34°; C4-C5-C6-O7 118°; C4-C5-C8-C9 58°", "delta_e_kcal_per_mol": 0.64}
{"conformer": "3", "shape": "C1-C2-C3-C4 -179°; C3-C4-C5-C6 28°; C4-C5-C6-O7 -117°; C4-C5-C8-C9 -175°", "delta_e_kcal_per_mol": 1.21}
{"conformer": "4", "shape": "C1-C2-C3-C4 -35°; C3-C4-C5-C6 117°; C4-C5-C6-O7 -133°; C4-C5-C8-C9 59°", "delta_e_kcal_per_mol": 2.84}
{"conformer": "5", "shape": "C1-C2-C3-C4 32°; C3-C4-C5-C6 128°; C4-C5-C6-O7 33°; C4-C5-C8-C9 -175°", "delta_e_kcal_per_mol": 2.99}

C#CCNC(=S)Nc1ccncc1:

{"conformer": "1", "shape": "C2-C3-N4-C5 176°; C3-N4-C5-S6 -3°; N4-C5-N7-C8 6°; C5-N7-C8-C9 36°", "delta_e_kcal_per_mol": 0.00}
{"conformer": "2", "shape": "C2-C3-N4-C5 86°; C3-N4-C5-S6 9°; N4-C5-N7-C8 -7°; C5-N7-C8-C9 148°", "delta_e_kcal_per_mol": 1.20}
{"conformer": "3", "shape": "C2-C3-N4-C5 178°; C3-N4-C5-S6 3°; N4-C5-N7-C8 176°; C5-N7-C8-C9 156°", "delta_e_kcal_per_mol": 2.51}
{"conformer": "4", "shape": "C2-C3-N4-C5 -75°; C3-N4-C5-S6 -167°; N4-C5-N7-C8 -177°; C5-N7-C8-C9 -154°", "delta_e_kcal_per_mol": 2.54}